Bonds broken and formed (calculated, isolated molecules, 298.15 K, bond dissociation enthalpies in kcal/mol, from a machine-learned potential, ±0.5 kcal/mol):

C=C(COC=C[SiH3])[Si](C)(C)C + S -> C=C(S)[Si](C)(C)C + COC=C[SiH3]; broken C-C in C=C(COC=C[SiH3])[Si](C)(C)C 91.2, S-H in S 90.9; formed C-S in C=C(S)[Si](C)(C)C 79.6, C-H in COC=C[SiH3] 98.8; ΔH 182.1 - 178.4 = 3.7 kcal/mol